Computed conformers (isolated molecules, atoms numbered as in the SMILES, hydrogens last, ±0.4 kJ/mol):

**CC(=O)c1cccc(NC(=O)CC#N)c1**

| conformer | shape | ΔE (kJ/mol) |
| --- | --- | --- |
| 1 | C1-C2-C4-C5 177°; C7-C8-N9-C10 -180°; C8-N9-C10-O11 0°; N9-C10-C12-C13 -1° | 0.0 |
| 2 | C1-C2-C4-C5 0°; C7-C8-N9-C10 0°; C8-N9-C10-O11 0°; N9-C10-C12-C13 1° | 0.4 |
| 3 | C1-C2-C4-C5 -1°; C7-C8-N9-C10 -4°; C8-N9-C10-O11 2°; N9-C10-C12-C13 -139° | 14.4 |

**CO[C@]12CN(C(N)=O)[C@H](Cl)[C@@]1(C)CCCC[C@@H]2C#N**

| conformer | shape | ΔE (kJ/mol) |
| --- | --- | --- |
| 1 | C1-O2-C3-C4 -54°; C4-N5-C6-N7 170°; N5-C6-N7-H25 34° | 0.0 |
| 2 | C1-O2-C3-C4 -69°; C4-N5-C6-N7 -176°; N5-C6-N7-H25 36° | 0.5 |
| 3 | C1-O2-C3-C4 -15°; C4-N5-C6-N7 -177°; N5-C6-N7-H25 171° | 6.5 |
| 4 | C1-O2-C3-C4 -54°; C4-N5-C6-N7 -27°; N5-C6-N7-H25 -30° | 7.4 |

**Cc1cc(S[C@H](C)N)on1**

| conformer | shape | ΔE (kJ/mol) |
| --- | --- | --- |
| 1 | C3-C4-S5-C6 -145°; C4-S5-C6-C7 177°; S5-C6-N8-H19 -65° | 0.0 |
| 2 | C3-C4-S5-C6 122°; C4-S5-C6-C7 -168°; S5-C6-N8-H19 -58° | 1.2 |
| 3 | C3-C4-S5-C6 127°; C4-S5-C6-C7 83°; S5-C6-N8-H19 -50° | 4.8 |
| 4 | C3-C4-S5-C6 131°; C4-S5-C6-C7 -62°; S5-C6-N8-H19 -58° | 5.1 |
| 5 | C3-C4-S5-C6 -162°; C4-S5-C6-C7 -81°; S5-C6-N8-H19 -55° | 8.6 |

**C#C[C@]1(F)CC[C@H](Br)S1**

| conformer | shape | ΔE (kJ/mol) |
| --- | --- | --- |
| 1 | differs in other angles | 0.0 |
| 2 | differs in other angles | 14.2 |

15
C#C[C@]1(F)CC[C@H](Br)S1 conformer 1, 0.0 kJ/mol
C -3.1752 0.9351 -0.2916
C -1.9871 0.8740 -0.1091
C -0.5474 0.7993 0.0965
F -0.0321 2.0912 0.0143
C 0.2011 -0.0670 -0.9056
C 1.5501 -0.3471 -0.2658
C 1.2485 -0.8436 1.1399
Br 0.8666 -2.7752 1.1153
S -0.1577 0.1099 1.7365
H -4.2239 0.9935 -0.4473
H -0.3518 -0.9932 -1.0574
H 0.2729 0.4675 -1.8505
H 2.1376 -1.0755 -0.8188
H 2.1191 0.5803 -0.1850
H 2.0792 -0.7492 1.8287

15
C#C[C@]1(F)CC[C@H](Br)S1 conformer 2, 14.2 kJ/mol
C 2.2243 -1.8109 -1.0928
C 1.3267 -1.4692 -0.3661
C 0.2207 -1.0249 0.4751
F -0.2271 -2.1135 1.2059
C -0.9535 -0.4431 -0.3167
C -0.7284 1.0535 -0.4409
C -0.3951 1.5117 0.9655
Br 0.3824 3.2877 1.0026
S 0.7762 0.2950 1.6185
H 3.0235 -2.1163 -1.7215
H -1.0438 -0.9419 -1.2790
H -1.8493 -0.6472 0.2704
H -1.6022 1.5765 -0.8265
H 0.1192 1.2611 -1.0938
H -1.2737 1.5814 1.5993